Computed conformers (gas phase, atoms numbered as in the SMILES, hydrogens last, from a machine-learned potential, ±0.4 kJ/mol):

**OB(O)c1c(C[C@@H]2CC[C@H]3CCC[C@H]3C2)ccc2ccccc12**

| conformer | shape | energy above the lowest (kJ/mol) |
| --- | --- | --- |
| 1 | H24-O1-B2-O3 -1°; O1-B2-O3-H25 179°; O1-B2-C4-C5 -67°; C4-C5-C6-C7 114°; C5-C6-C7-C8 -64°; C6 on C7 equatorial; C11 on C10 equatorial; C13 on C14 axial | 0.0 |
| 2 | H24-O1-B2-O3 179°; O1-B2-O3-H25 179°; O1-B2-C4-C5 94°; C4-C5-C6-C7 -111°; C5-C6-C7-C8 -176°; C6 on C7 equatorial; C11 on C10 equatorial; C13 on C14 axial | 1.6 |
| 3 | H24-O1-B2-O3 -177°; O1-B2-O3-H25 0°; O1-B2-C4-C5 64°; C4-C5-C6-C7 95°; C5-C6-C7-C8 61°; C6 on C7 equatorial; C11 on C10 equatorial; C13 on C14 axial | 5.8 |
| 4 | H24-O1-B2-O3 -179°; O1-B2-O3-H25 1°; O1-B2-C4-C5 77°; C4-C5-C6-C7 111°; C5-C6-C7-C8 -54° | 13.6 |
| 5 | H24-O1-B2-O3 0°; O1-B2-O3-H25 -1°; O1-B2-C4-C5 113°; C4-C5-C6-C7 116°; C5-C6-C7-C8 -62°; C6 on C7 equatorial; C11 on C10 equatorial; C13 on C14 axial | 18.3 |

**CC(C)(C)c1cccc(Cl)c1**

| conformer | shape | energy above the lowest (kJ/mol) |
| --- | --- | --- |
| 1 | C1-C2-C5-C6 180° | 0.0 |
| 2 | C1-C2-C5-C6 0° | 0.1 |

**C=C[C@@H](CC)O/C=C/C(F)(F)F**

| conformer | shape | energy above the lowest (kJ/mol) |
| --- | --- | --- |
| 1 | C1-C2-C3-C4 110°; C2-C3-C4-C5 -177°; C2-C3-O6-C7 77°; C3-O6-C7-C8 -1°; C7-C8-C9-F10 -117° | 0.0 |
| 2 | C1-C2-C3-C4 109°; C2-C3-C4-C5 -67°; C2-C3-O6-C7 75°; C3-O6-C7-C8 0°; C7-C8-C9-F10 122° | 0.5 |
| 3 | C1-C2-C3-C4 120°; C2-C3-C4-C5 -177°; C2-C3-O6-C7 71°; C3-O6-C7-C8 -175°; C7-C8-C9-F10 -1° | 2.4 |
| 4 | C1-C2-C3-C4 -113°; C2-C3-C4-C5 -174°; C2-C3-O6-C7 77°; C3-O6-C7-C8 -177°; C7-C8-C9-F10 0° | 2.6 |
| 5 | C1-C2-C3-C4 121°; C2-C3-C4-C5 -66°; C2-C3-O6-C7 68°; C3-O6-C7-C8 179°; C7-C8-C9-F10 119° | 2.9 |

**C=C[C@@H](CC)O/C=C\C(F)(F)F**

| conformer | shape | energy above the lowest (kJ/mol) |
| --- | --- | --- |
| 1 | C1-C2-C3-C4 120°; C2-C3-C4-C5 -178°; C2-C3-O6-C7 70°; C3-O6-C7-C8 180°; C7-C8-C9-F10 61° | 0.0 |
| 2 | C1-C2-C3-C4 118°; C2-C3-C4-C5 -178°; C2-C3-O6-C7 68°; C3-O6-C7-C8 176°; C7-C8-C9-F10 129° | 2.4 |
| 3 | C1-C2-C3-C4 115°; C2-C3-C4-C5 58°; C2-C3-O6-C7 66°; C3-O6-C7-C8 -176°; C7-C8-C9-F10 55° | 3.2 |
| 4 | C1-C2-C3-C4 119°; C2-C3-C4-C5 -66°; C2-C3-O6-C7 66°; C3-O6-C7-C8 177°; C7-C8-C9-F10 -110° | 3.6 |
| 5 | C1-C2-C3-C4 -120°; C2-C3-C4-C5 62°; C2-C3-O6-C7 162°; C3-O6-C7-C8 167°; C7-C8-C9-F10 114° | 6.2 |

**FC(F)(F)c1ccc([C@@H]2N[C@@H]2[C@H]2CO2)cc1**

| conformer | shape | energy above the lowest (kJ/mol) |
| --- | --- | --- |
| 1 | F1-C2-C5-C6 -163°; C7-C8-C9-N10 -13°; N10-C11-C12-C13 4° | 0.0 |
| 2 | F1-C2-C5-C6 72°; C7-C8-C9-N10 170°; N10-C11-C12-C13 122° | 0.1 |
| 3 | F1-C2-C5-C6 135°; C7-C8-C9-N10 171°; N10-C11-C12-C13 119° | 0.1 |
| 4 | F1-C2-C5-C6 -32°; C7-C8-C9-N10 132°; N10-C11-C12-C13 122° | 9.2 |
| 5 | F1-C2-C5-C6 -156°; C7-C8-C9-N10 -38°; N10-C11-C12-C13 -14° | 16.1 |

**FC(F)(F)c1ccc([C@@H]2N[C@H]2[C@@H]2CO2)cc1**

| conformer | shape | energy above the lowest (kJ/mol) |
| --- | --- | --- |
| 1 | F1-C2-C5-C6 1°; C7-C8-C9-N10 14°; N10-C11-C12-C13 116° | 0.0 |
| 2 | F1-C2-C5-C6 59°; C7-C8-C9-N10 -171°; N10-C11-C12-C13 -117° | 6.6 |
| 3 | F1-C2-C5-C6 -155°; C7-C8-C9-N10 140°; N10-C11-C12-C13 -122° | 12.5 |
| 4 | F1-C2-C5-C6 -15°; C7-C8-C9-N10 -59°; N10-C11-C12-C13 -121° | 12.5 |